## Conformers (calculated, isolated molecules, atoms numbered as in the SMILES, hydrogens last, ±0.4 kJ/mol)

### CC(C)c1cnc(CC(=O)C2CCC2)nc1

{"conformer": "1", "shape": "C1-C2-C4-C5 116°; N6-C7-C8-C9 -96°; C7-C8-C9-O10 -141°; C8-C9-C11-C12 -84°", "relative_energy_kj_per_mol": 0.00}
{"conformer": "2", "shape": "C1-C2-C4-C5 -122°; N6-C7-C8-C9 94°; C7-C8-C9-O10 142°; C8-C9-C11-C12 -172°", "relative_energy_kj_per_mol": 0.08}
{"conformer": "3", "shape": "C1-C2-C4-C5 65°; N6-C7-C8-C9 -83°; C7-C8-C9-O10 -8°; C8-C9-C11-C12 -79°", "relative_energy_kj_per_mol": 3.08}
{"conformer": "4", "shape": "C1-C2-C4-C5 115°; N6-C7-C8-C9 -82°; C7-C8-C9-O10 -13°; C8-C9-C11-C12 177°", "relative_energy_kj_per_mol": 3.29}
{"conformer": "5", "shape": "C1-C2-C4-C5 116°; N6-C7-C8-C9 -115°; C7-C8-C9-O10 -148°; C8-C9-C11-C12 166°", "relative_energy_kj_per_mol": 3.55}

### COCOB(OC(N)=O)n1nnc(Cl)n1

{"conformer": "1", "shape": "C1-O2-C3-O4 69°; O2-C3-O4-B5 90°; C3-O4-B5-O6 -4°; O4-B5-O6-C7 141°; B5-O6-C7-N8 150°", "relative_energy_kj_per_mol": 0.00}
{"conformer": "2", "shape": "C1-O2-C3-O4 -67°; O2-C3-O4-B5 -78°; C3-O4-B5-O6 -16°; O4-B5-O6-C7 142°; B5-O6-C7-N8 154°", "relative_energy_kj_per_mol": 0.43}
{"conformer": "3", "shape": "C1-O2-C3-O4 -67°; O2-C3-O4-B5 -137°; C3-O4-B5-O6 -5°; O4-B5-O6-C7 -44°; B5-O6-C7-N8 171°", "relative_energy_kj_per_mol": 0.62}
{"conformer": "4", "shape": "C1-O2-C3-O4 67°; O2-C3-O4-B5 138°; C3-O4-B5-O6 6°; O4-B5-O6-C7 41°; B5-O6-C7-N8 -170°", "relative_energy_kj_per_mol": 1.48}
{"conformer": "5", "shape": "C1-O2-C3-O4 -71°; O2-C3-O4-B5 -64°; C3-O4-B5-O6 163°; O4-B5-O6-C7 141°; B5-O6-C7-N8 154°", "relative_energy_kj_per_mol": 4.23}

### C#C[C@H]1CCO[C@H]2O[C@H](O[C@@H](C)C(=O)N[C@@H]3CC[C@H](C)C3)N[C@@H]21

{"conformer": "1", "shape": "O8-C9-O10-C11 65°; C9-O10-C11-C12 144°; O10-C11-C13-O14 165°; C11-C13-N15-C16 176°; C13-N15-C16-C17 -71°; C2 on C3 equatorial; O8 on C7 equatorial; N22 on C23 equatorial", "relative_energy_kj_per_mol": 0.00}
{"conformer": "2", "shape": "O8-C9-O10-C11 -59°; C9-O10-C11-C12 104°; O10-C11-C13-O14 177°; C11-C13-N15-C16 -179°; C13-N15-C16-C17 -102°; C2 on C3 equatorial; O8 on C7 equatorial; N22 on C23 equatorial", "relative_energy_kj_per_mol": 4.19}
{"conformer": "3", "shape": "O8-C9-O10-C11 59°; C9-O10-C11-C12 148°; O10-C11-C13-O14 157°; C11-C13-N15-C16 174°; C13-N15-C16-C17 58°; C2 on C3 equatorial; O8 on C7 equatorial; N22 on C23 equatorial", "relative_energy_kj_per_mol": 4.61}
{"conformer": "4", "shape": "O8-C9-O10-C11 108°; C9-O10-C11-C12 160°; O10-C11-C13-O14 174°; C11-C13-N15-C16 175°; C13-N15-C16-C17 -88°; C2 on C3 equatorial; O8 on C7 equatorial; N22 on C23 equatorial; hydrogen bond N15-H···O8 2.08 Å", "relative_energy_kj_per_mol": 4.71}
{"conformer": "5", "shape": "O8-C9-O10-C11 -53°; C9-O10-C11-C12 122°; O10-C11-C13-O14 -108°; C11-C13-N15-C16 -171°; C13-N15-C16-C17 -77°; C2 on C3 equatorial; O8 on C7 equatorial; N22 on C23 equatorial; hydrogen bond N15-H···N22 2.14 Å", "relative_energy_kj_per_mol": 5.59}

### C#C[C@H]1CCO[C@H]2O[C@@H](O[C@@H](C)C(=O)N[C@H]3CC[C@H](C)C3)N[C@@H]21

{"conformer": "1", "shape": "O8-C9-O10-C11 -73°; C9-O10-C11-C12 -20°; O10-C11-C13-O14 147°; C11-C13-N15-C16 -179°; C13-N15-C16-C17 157°; C2 on C3 equatorial; O8 on C7 equatorial; N22 on C23 equatorial; hydrogen bond N15-H···O8 2.03 Å", "relative_energy_kj_per_mol": 0.00}
{"conformer": "2", "shape": "O8-C9-O10-C11 -67°; C9-O10-C11-C12 100°; O10-C11-C13-O14 178°; C11-C13-N15-C16 -177°; C13-N15-C16-C17 165°; C2 on C3 equatorial; O8 on C7 equatorial; N22 on C23 equatorial", "relative_energy_kj_per_mol": 3.91}
{"conformer": "3", "shape": "O8-C9-O10-C11 -65°; C9-O10-C11-C12 152°; O10-C11-C13-O14 166°; C11-C13-N15-C16 -176°; C13-N15-C16-C17 74°; C2 on C3 equatorial; O8 on C7 equatorial; N22 on C23 equatorial", "relative_energy_kj_per_mol": 4.15}
{"conformer": "4", "shape": "O8-C9-O10-C11 -65°; C9-O10-C11-C12 153°; O10-C11-C13-O14 166°; C11-C13-N15-C16 -174°; C13-N15-C16-C17 80°; C2 on C3 equatorial; O8 on C7 equatorial; N22 on C23 equatorial", "relative_energy_kj_per_mol": 4.24}
{"conformer": "5", "shape": "O8-C9-O10-C11 -65°; C9-O10-C11-C12 148°; O10-C11-C13-O14 167°; C11-C13-N15-C16 -178°; C13-N15-C16-C17 153°; C2 on C3 equatorial; O8 on C7 equatorial; N22 on C23 equatorial", "relative_energy_kj_per_mol": 5.54}

### C=C[C@H](S/C=C/B(O)O)[S@](C)=O

{"conformer": "1", "shape": "C1-C2-C3-S4 -5°; C2-C3-S4-C5 164°; C3-S4-C5-C6 170°; C5-C6-B7-O8 178°; C6-B7-O8-H19 0°", "relative_energy_kj_per_mol": 0.00}
{"conformer": "2", "shape": "C1-C2-C3-S4 -123°; C2-C3-S4-C5 168°; C3-S4-C5-C6 -165°; C5-C6-B7-O8 13°; C6-B7-O8-H19 5°", "relative_energy_kj_per_mol": 2.29}
{"conformer": "3", "shape": "C1-C2-C3-S4 -5°; C2-C3-S4-C5 166°; C3-S4-C5-C6 169°; C5-C6-B7-O8 -179°; C6-B7-O8-H19 180°", "relative_energy_kj_per_mol": 4.17}

### C=C[C@H](S/C=C/B(O)O)[S@@](C)=O

{"conformer": "1", "shape": "C1-C2-C3-S4 -147°; C2-C3-S4-C5 171°; C3-S4-C5-C6 180°; C5-C6-B7-O8 -162°; C6-B7-O8-H19 -178°", "relative_energy_kj_per_mol": 0.00}
{"conformer": "2", "shape": "C1-C2-C3-S4 -147°; C2-C3-S4-C5 161°; C3-S4-C5-C6 -178°; C5-C6-B7-O8 174°; C6-B7-O8-H19 -1°", "relative_energy_kj_per_mol": 3.49}
{"conformer": "3", "shape": "C1-C2-C3-S4 -124°; C2-C3-S4-C5 60°; C3-S4-C5-C6 169°; C5-C6-B7-O8 -180°; C6-B7-O8-H19 0°", "relative_energy_kj_per_mol": 8.61}